## Isomers (calculated, isolated molecules, 298.15 K, ±0.2 kcal/mol)

### C7H9BrCl2N2

| isomer | ΔH relative to the lowest isomer listed (kcal/mol) |
| --- | --- |
| C[C@@H]1C[C@@](Cl)(C#N)[C@@](Cl)(Br)[C@H]1N | 0.0 |
| C[C@@H]1C[C@](Cl)(C#N)[C@@](Cl)(Br)[C@H]1N | 0.2 |
| C[C@@H]1C[C@](Cl)(C#N)[C@@](Cl)(Br)[C@@H]1N | 1.7 |
| C[C@@H]1C[C@@](Cl)(C#N)[C@](Cl)(Br)[C@@H]1N | 2.2 |

### C8H12O5

| isomer | ΔH relative to the lowest isomer listed (kcal/mol) |
| --- | --- |
| CC(=O)O/C(O)=C/C(=O)CCCO | 0.0 |
| CC(=O)O/C(O)=C\C(=O)CCCO | 9.7 |

### C12H17NOSi

| isomer | ΔH relative to the lowest isomer listed (kcal/mol) |
| --- | --- |
| C[Si](C)(C)/C=C/[C@@H](C=O)c1ccncc1 | 0.0 |
| C[Si](C)(C)/C=C\[C@@H](C=O)c1ccncc1 | 1.4 |

### C13H17ClO

| isomer | ΔH relative to the lowest isomer listed (kcal/mol) |
| --- | --- |
| CC(C)(C)CO/C=C\c1ccc(Cl)cc1 | 0.0 |
| CC(C)(C)CO/C=C/c1ccc(Cl)cc1 | 0.1 |

### C8H12O3

| isomer | ΔH relative to the lowest isomer listed (kcal/mol) |
| --- | --- |
| C#CC[C@@](O)(C[C@@H]1CO1)OC | 0.0 |
| C#CC[C@@](O)(C[C@H]1CO1)OC | 0.3 |

### C6H11N

| isomer | ΔH relative to the lowest isomer listed (kcal/mol) |
| --- | --- |
| C1CN[C@@H]2C[C@@H]2C1 | 0.0 |
| C1CN[C@@H]2C[C@H]2C1 | 30.7 |